# Isomers (computed, isolated molecules, 298.15 K)

## C6H6F2N2O (±0.9 kJ/mol)

| isomer | ΔH relative to the lowest isomer listed (kJ/mol) |
| --- | --- |
| O/N=C\c1ccc(C(F)F)[nH]1 | 0 |
| O/N=C/c1ccc(C(F)F)[nH]1 | 4 |

## C14H21N7S (±4 kJ/mol)

| isomer | ΔH relative to the lowest isomer listed (kJ/mol) |
| --- | --- |
| CN(c1ncnc(C(C)(C)C)n1)[C@@H]1CNCCc2nnsc21 | 0 |
| Cn1nnc2c1[C@@H](CCCc1nccnn1)CS[C@H](N)CC2 | 142 |